## Geometry and vibrations of FC(F)(F)Oc1ccnnn1, C4H2F3N3O, computed (gas phase, Å, at the energy minimum)

13
C4H2F3N3O
F -0.9936 -0.2159 -2.5804
C -1.0835 0.8885 -1.8642
F -0.0935 1.6988 -2.1874
F -2.2271 1.4837 -2.1457
O -1.1211 0.6300 -0.5156
C -0.0709 0.0127 0.0919
C -0.1833 -0.2063 1.4558
C 0.9062 -0.8319 2.0080
N 1.9781 -1.1939 1.2802
N 1.9997 -0.9478 -0.0040
N 0.9801 -0.3432 -0.6157
H -1.0536 0.0936 2.0172
H 0.9627 -1.0682 3.0600

Harmonic vibrations (cm^-1): 47, 84, 143, 201, 334, 351, 353, 433, 536, 551, 631, 654, 679, 730, 792, 850, 861, 953, 1006, 1011, 1026, 1083, 1165, 1223, 1275, 1275, 1310, 1341, 1450, 1597, 1611, 3212, 3235
Zero-point energy: 191.4 kJ/mol
Entropy at 298.15 K (vibrations below 60 cm^-1 counted as 60): 386.3 J/(mol K)
Rotational constants (GHz): 2.998, 0.712, 0.639